# Electron affinities of radicals, computed (isolated molecules, 298.15 K, machine-learned potential, ±0.6 kcal/mol)

radical: anion; electron affinity (kcal/mol)
[O]C(=O)CC(=O)CCc1ccccc1: O=C([O-])CC(=O)CCc1ccccc1; 91.4
O=C(O)[CH]C(=O)CCc1ccccc1: O=C(O)[CH-]C(=O)CCc1ccccc1; 77.1
COC(=O)[CH]C=Cc1cccc(C(C)C)c1: COC(=O)[CH-]C=Cc1cccc(C(C)C)c1; 45.9
CCCC([O])CF: CCCC([O-])CF; 53.8
N#C[CH]c1ccc(C=O)o1: N#C[CH-]c1ccc(C=O)o1; 60.1
[O]C(=O)C(=NO)c1snnc1O: O=C([O-])C(=NO)c1snnc1O; 113.4
[O]N=C(C(=O)O)c1snnc1O: O=C(O)C(=N[O-])c1snnc1O; 92.8
[O]c1nnsc1C(=NO)C(=O)O: O=C(O)C(=NO)c1snnc1[O-]; 85.5
[NH]C12CCCCCC1(COc1cncnn1)C(F)NCN2: [NH-]C12CCCCCC1(COc1cncnn1)C(F)NCN2; 43.4
NC12CCCCCC1(COc1cncnn1)C(F)NC[N]2: NC12CCCCCC1(COc1cncnn1)C(F)NC[N-]2; 33.8